# Reaction enthalpies from bond strengths, calculated (gas phase, 298.15 K, bond dissociation enthalpies in kJ/mol, ±2 kJ/mol)

O=c1cc(CO)cc[nH]1 + chlorine, ClCl → hydrogen chloride, Cl + O=c1cc(CO)c(Cl)c[nH]1; broken H-C in O=c1cc(CO)cc[nH]1 489, Cl-Cl in chlorine, ClCl 242; formed H-Cl in hydrogen chloride, Cl 431, C-Cl in O=c1cc(CO)c(Cl)c[nH]1 409; ΔH 731 - 840 = -109 kJ/mol